Enthalpies of isomers of C11H12O2S (calculated, gas phase, 298.15 K, from a machine-learned potential, ±0.6 kcal/mol)

{"isomer": "O=C(O)CC(=S)CCc1ccccc1", "relative_enthalpy_kcal_per_mol": 0.0}
{"isomer": "CC(=O)OC(=S)Cc1ccc(C)cc1", "relative_enthalpy_kcal_per_mol": 3.8}
{"isomer": "CC(=O)OCC(=S)Cc1ccccc1", "relative_enthalpy_kcal_per_mol": 7.9}
{"isomer": "CC(=O)CCC(=S)Oc1ccccc1", "relative_enthalpy_kcal_per_mol": 12.6}
{"isomer": "Cc1ccc([C@H](O)/C=C/C(=O)S)cc1", "relative_enthalpy_kcal_per_mol": 12.9}
{"isomer": "O=C(S)/C=C/[C@H](O)Cc1ccccc1", "relative_enthalpy_kcal_per_mol": 13.2}
{"isomer": "CSC(=O)/C=C/[C@H](O)c1ccccc1", "relative_enthalpy_kcal_per_mol": 14.5}
{"isomer": "O=C(/C=C/[C@H](O)S)Cc1ccccc1", "relative_enthalpy_kcal_per_mol": 19.5}
{"isomer": "C=CC[C@H](O)/C=C/C(=O)c1cccs1", "relative_enthalpy_kcal_per_mol": 36.2}
{"isomer": "C=CCC(=O)/C=C/[C@H](O)c1cccs1", "relative_enthalpy_kcal_per_mol": 40.6}
{"isomer": "C#CC[C@H](O)CC(=O)Cc1cccs1", "relative_enthalpy_kcal_per_mol": 49.2}
{"isomer": "COc1ccc(CC(=S)[C@H]2CO2)cc1", "relative_enthalpy_kcal_per_mol": 53.6}